Computed torsional profiles (gas phase, the rest relaxed at each angle, atoms numbered as in the SMILES, hydrogens last, ±0.4 kJ/mol)

**CC(=S)CC#N**

| C1-C2-C4-C5 angle (degrees) | relative energy (kJ/mol) |
| --- | --- |
| -120 | 10 |
| -60 | 1 |
| 0 | 3 |
| 60 | 1 |
| 120 | 10 |
| 180 | 5 |

**O=Cc1ccnc(O)c1**

| O1-C2-C3-C4 angle (degrees) | relative energy (kJ/mol) |
| --- | --- |
| -120 | 19 |
| -60 | 19 |
| 0 | 0 |
| 60 | 19 |
| 120 | 19 |
| 180 | 1 |

**CC(=C=O)c1ccc(F)cc1**

| C1-C2-C5-C6 angle (degrees) | relative energy (kJ/mol) |
| --- | --- |
| -120 | 9 |
| -60 | 9 |
| 0 | 0 |
| 60 | 9 |
| 120 | 9 |
| 180 | 0 |

**CC=C=Cc1ccc(C)cc1**

| C3-C4-C5-C6 angle (degrees) | relative energy (kJ/mol) |
| --- | --- |
| -120 | 13 |
| -60 | 13 |
| 0 | 0 |
| 60 | 13 |
| 120 | 13 |
| 180 | 0 |

**C=C/C=C/c1ccc(C#N)cc1**

| C3-C4-C5-C6 angle (degrees) | relative energy (kJ/mol) |
| --- | --- |
| -120 | 10 |
| -60 | 11 |
| 0 | 0 |
| 60 | 11 |
| 120 | 10 |
| 180 | 0 |